**Bond dissociation enthalpies (calculated, isolated molecules, 298.15 K, some bonds left out, machine-learned potential, ±2 kJ/mol)**

**CN(CN)C(=O)Cc1ccccc1**

bond	radicals formed	bond dissociation enthalpy (kJ/mol)
C-H	CN(CN)C(=O)Cc1[c]cccc1 + [H]	476
C-H	CN(CN)C(=O)Cc1cc[c]cc1 + [H]	473
C-H	CN(CN)C(=O)Cc1c[c]ccc1 + [H]	471
N-H	CN(C[NH])C(=O)Cc1ccccc1 + [H]	430
C-C	[CH2]C(=O)N(C)CN + [c]1ccccc1	422
C-H	CN([CH]N)C(=O)Cc1ccccc1 + [H]	390
C-H	[CH2]N(CN)C(=O)Cc1ccccc1 + [H]	389
C-N	C[N]CN + O=[C]Cc1ccccc1	386
C-N	[CH3] + NC[N]C(=O)Cc1ccccc1	377
C-H	CN(CN)C(=O)[CH]c1ccccc1 + [H]	366
C-N	C[N]C(=O)Cc1ccccc1 + [CH2]N	362
C-N	[CH2]N(C)C(=O)Cc1ccccc1 + [NH2]	344
C-C	CN([C]=O)CN + [CH2]c1ccccc1	312

**O=C(O)C1CN(CO)CCO1**

bond	radicals formed	bond dissociation enthalpy (kJ/mol)
O-H	[O]C(=O)C1CN(CO)CCO1 + [H]	468
C-O	O=[C]C1CN(CO)CCO1 + [OH]	458
O-H	[O]CN1CCOC(C(=O)O)C1 + [H]	443
C-H	O=C(O)C1CN(CO)C[CH]O1 + [H]	412
C-H	O=C(O)C1CN([CH]O)CCO1 + [H]	401
C-H	O=C(O)C1CN(CO)[CH]CO1 + [H]	393
C-H	O=C(O)C1[CH]N(CO)CCO1 + [H]	391
C-O	[CH2]N1CCOC(C(=O)O)C1 + [OH]	382
C-C	O=[C]O + OCN1C[CH]OCC1	373
C-N	O=C(O)C1C[N]CCO1 + [CH2]O	349

**Cc1ccc(C(Cl)CC(F)(F)F)cc1**

bond	radicals formed	bond dissociation enthalpy (kJ/mol)
C-F	Cc1ccc(C(Cl)C[C](F)F)cc1 + [F]	529
C-H	Cc1[c]cc(C(Cl)CC(F)(F)F)cc1 + [H]	473
C-H	Cc1c[c]c(C(Cl)CC(F)(F)F)cc1 + [H]	472
C-C	[CH3] + FC(F)(F)CC(Cl)c1cc[c]cc1	434
C-H	Cc1ccc(C(Cl)[CH]C(F)(F)F)cc1 + [H]	427
C-C	Cc1cc[c]cc1 + FC(F)(F)C[CH]Cl	419
C-C	[CH2]C(Cl)c1ccc(C)cc1 + F[C](F)F	414
C-H	[CH2]c1ccc(C(Cl)CC(F)(F)F)cc1 + [H]	375
C-H	Cc1ccc([C](Cl)CC(F)(F)F)cc1 + [H]	360
C-C	Cc1ccc([CH]Cl)cc1 + [CH2]C(F)(F)F	324
C-Cl	Cc1ccc([CH]CC(F)(F)F)cc1 + [Cl]	296

**CC(C)c1nc(Cc2ccccc2)c[nH]1**

bond	radicals formed	bond dissociation enthalpy (kJ/mol)
C-H	CC(C)c1nc(Cc2ccccc2)[c][nH]1 + [H]	504
C-H	CC(C)c1nc(Cc2cc[c]cc2)c[nH]1 + [H]	471
C-H	CC(C)c1nc(Cc2c[c]ccc2)c[nH]1 + [H]	469
C-H	CC(C)c1nc(Cc2[c]cccc2)c[nH]1 + [H]	469
C-C	C[CH]C + [c]1nc(Cc2ccccc2)c[nH]1	446
C-H	[CH2]C(C)c1nc(Cc2ccccc2)c[nH]1 + [H]	422
C-C	CC(C)c1n[c]c[nH]1 + [CH2]c1ccccc1	405
C-C	[CH2]c1c[nH]c(C(C)C)n1 + [c]1ccccc1	383
N-H	CC(C)C1=NC(Cc2ccccc2)=C[N]1 + [H]	380
C-H	C[C](C)c1nc(Cc2ccccc2)c[nH]1 + [H]	353
C-H	CC(C)c1nc([CH]c2ccccc2)c[nH]1 + [H]	337
C-C	[CH3] + C[CH]c1nc(Cc2ccccc2)c[nH]1	319

**CC(C)(C)Cc1cccc(C(=O)OO)c1**

bond	radicals formed	bond dissociation enthalpy (kJ/mol)
C-H	CC(C)(C)Cc1cc[c]c(C(=O)OO)c1 + [H]	478
C-H	CC(C)(C)Cc1[c]c(C(=O)OO)ccc1 + [H]	475
C-H	CC(C)(C)Cc1c[c]cc(C(=O)OO)c1 + [H]	473
C-H	CC(C)(C)Cc1[c]ccc(C(=O)OO)c1 + [H]	471
C-C	[CH2]C(C)(C)C + O=C(OO)c1c[c]ccc1	438
C-H	[CH2]C(C)(C)Cc1cccc(C(=O)OO)c1 + [H]	428
O-H	CC(C)(C)Cc1cccc(C(=O)O[O])c1 + [H]	407
C-H	CC(C)(C)[CH]c1cccc(C(=O)OO)c1 + [H]	384
C-C	[CH3] + C[C](C)Cc1cccc(C(=O)OO)c1	365
C-O	CC(C)(C)Cc1cccc([C]=O)c1 + [O]O	345
C-C	C[C](C)C + [CH2]c1cccc(C(=O)OO)c1	317
O-O	CC(C)(C)Cc1cccc(C([O])=O)c1 + [OH]	189